Reaction enthalpies from bond strengths, calculated (gas phase, 298.15 K, bond dissociation enthalpies in kcal/mol, ±0.5 kcal/mol)

FC(F)C1CNOC1 + chlorine (ClCl) -> hydrogen chloride (Cl) + FC(F)(Cl)C1CNOC1
Broken: H-C in FC(F)C1CNOC1 102.2, Cl-Cl in chlorine (ClCl) 57.8
Formed: H-Cl in hydrogen chloride (Cl) 103.0, C-Cl in FC(F)(Cl)C1CNOC1 87.2
ΔH = 160.0 - 190.2 = -30.2 kcal/mol

COCCSCC(F)(F)F + hydrogen chloride (Cl) -> COCCl + CSCC(F)(F)F
Broken: C-C in COCCSCC(F)(F)F 81.3, Cl-H in hydrogen chloride (Cl) 103.0
Formed: C-Cl in COCCl 83.4, C-H in CSCC(F)(F)F 95.1
ΔH = 184.3 - 178.5 = 5.8 kcal/mol

CP(C)c1ccc([N+](=O)[O-])cc1 + hydrogen ([H][H]) -> methane (C) + CPc1ccc([N+](=O)[O-])cc1
Broken: C-P in CP(C)c1ccc([N+](=O)[O-])cc1 70.2, H-H in hydrogen ([H][H]) 104.1
Formed: C-H in methane (C) 104.7, P-H in CPc1ccc([N+](=O)[O-])cc1 76.3
ΔH = 174.3 - 181.0 = -6.7 kcal/mol

CC(=O)NCC(=O)NCCN + chloromethane (CCl) -> CCNC(=O)CNC(C)=O + NCCl
Broken: C-C in CC(=O)NCC(=O)NCCN 76.2, C-Cl in chloromethane (CCl) 83.6
Formed: C-C in CCNC(=O)CNC(C)=O 83.1, C-Cl in NCCl 81.9
ΔH = 159.8 - 165.0 = -5.2 kcal/mol

Cc1ccc(C(C)N)cc1 + bromine (BrBr) -> CC(N)Br + Cc1ccc(Br)cc1
Broken: C-C in Cc1ccc(C(C)N)cc1 95.9, Br-Br in bromine (BrBr) 46.0
Formed: C-Br in CC(N)Br 69.3, C-Br in Cc1ccc(Br)cc1 82.4
ΔH = 141.9 - 151.7 = -9.8 kcal/mol